Computed enthalpies of isomers of C11H12O3 (isolated molecules, 298.15 K, from a machine-learned potential, ±1 kJ/mol)

| isomer | relative enthalpy (kJ/mol) |
| --- | --- |
| O=C(O)[C@H]1CO[C@H](c2ccccc2)C1 | 0 |
| O=C(O)[C@H]1CO[C@@H](c2ccccc2)C1 | 2 |